Geometry, computed (gas phase, Å, at the energy minimum):

22
C7H12O3
H 1.138 -1.568 -2.093
C -1.973 -0.546 1.137
H -0.317 0.430 2.046
C -0.778 0.393 1.057
C 1.512 0.925 0.181
C 0.383 -0.850 -2.388
O -2.878 -0.419 0.055
H 2.190 0.822 -0.674
C 2.350 0.675 1.406
C -0.179 0.042 -1.374
H 0.627 -1.021 0.261
O -0.916 -1.098 -1.838
H -1.144 1.399 0.828
H -1.627 -1.580 1.237
H 0.382 -0.555 -3.429
H 1.209 1.977 0.189
H 3.167 1.400 1.571
O 2.194 -0.250 2.165
H -0.601 0.985 -1.710
C 0.304 0.002 0.049
H -2.495 -0.858 -0.709
H -2.547 -0.305 2.030
SMILES: O=CC[C@@H](CCO)[C@H]1CO1